Calculated conformers (gas phase, atoms numbered as in the SMILES, hydrogens last, machine-learned potential, ±0.4 kJ/mol)

**C=C(C)/C=C/N(C)CC(=O)O**

conformer: shape | relative energy (kJ/mol)
1: C1-C2-C4-C5 -179°; C4-C5-N6-C7 9°; C5-N6-C8-C9 -78°; N6-C8-C9-O10 -1°; C8-C9-O11-H24 180° | 0.00
2: C1-C2-C4-C5 -180°; C4-C5-N6-C7 155°; C5-N6-C8-C9 70°; N6-C8-C9-O10 18°; C8-C9-O11-H24 -178° | 0.11
3: C1-C2-C4-C5 -179°; C4-C5-N6-C7 7°; C5-N6-C8-C9 -79°; N6-C8-C9-O10 -175°; C8-C9-O11-H24 179° | 3.56
4: C1-C2-C4-C5 -180°; C4-C5-N6-C7 8°; C5-N6-C8-C9 143°; N6-C8-C9-O10 161°; C8-C9-O11-H24 4° | 3.59
5: C1-C2-C4-C5 -178°; C4-C5-N6-C7 149°; C5-N6-C8-C9 -80°; N6-C8-C9-O10 162°; C8-C9-O11-H24 6° | 3.68

**C=C(C)/C=C\N(C)CC(=O)O**

1: C1-C2-C4-C5 30°; C4-C5-N6-C7 -175°; C5-N6-C8-C9 66°; N6-C8-C9-O10 0°; C8-C9-O11-H24 180° | 0.00
2: C1-C2-C4-C5 -150°; C4-C5-N6-C7 -164°; C5-N6-C8-C9 68°; N6-C8-C9-O10 -4°; C8-C9-O11-H24 179° | 4.35
3: C1-C2-C4-C5 156°; C4-C5-N6-C7 161°; C5-N6-C8-C9 -68°; N6-C8-C9-O10 5°; C8-C9-O11-H24 -179° | 4.58
4: C1-C2-C4-C5 -160°; C4-C5-N6-C7 72°; C5-N6-C8-C9 147°; N6-C8-C9-O10 161°; C8-C9-O11-H24 4° | 6.46
5: C1-C2-C4-C5 -154°; C4-C5-N6-C7 62°; C5-N6-C8-C9 -68°; N6-C8-C9-O10 2°; C8-C9-O11-H24 -180° | 7.17

**CN(C)COCOC[S@@](C)=O**

1: C1-N2-C4-O5 62°; N2-C4-O5-C6 -174°; C4-O5-C6-O7 -70°; O5-C6-O7-C8 -71°; C6-O7-C8-S9 -90° | 0.00
2: C1-N2-C4-O5 65°; N2-C4-O5-C6 177°; C4-O5-C6-O7 69°; O5-C6-O7-C8 69°; C6-O7-C8-S9 91° | 3.77
3: C1-N2-C4-O5 62°; N2-C4-O5-C6 175°; C4-O5-C6-O7 -72°; O5-C6-O7-C8 -65°; C6-O7-C8-S9 171° | 6.70
4: C1-N2-C4-O5 67°; N2-C4-O5-C6 -176°; C4-O5-C6-O7 72°; O5-C6-O7-C8 67°; C6-O7-C8-S9 -177° | 6.74
5: C1-N2-C4-O5 65°; N2-C4-O5-C6 173°; C4-O5-C6-O7 70°; O5-C6-O7-C8 -137°; C6-O7-C8-S9 -79° | 8.39

**C/C(=C(\F)[C@@H]1CCCO1)N(C)O**

1: C2-C3-C5-C6 74°; C1-C2-N10-C11 35°; C2-N10-O12-H26 -80°; hydrogen bond O12-H···O9 2.01 Å | 0.00
2: C2-C3-C5-C6 96°; C1-C2-N10-C11 31°; C2-N10-O12-H26 -84°; hydrogen bond O12-H···O9 2.03 Å | 2.11
3: C2-C3-C5-C6 -127°; C1-C2-N10-C11 61°; C2-N10-O12-H26 -111° | 2.61
4: C2-C3-C5-C6 -133°; C1-C2-N10-C11 70°; C2-N10-O12-H26 -113° | 3.04